**Computed electron affinities of radicals (gas phase, 298.15 K, ±0.5 kcal/mol)**

radical	anion	electron affinity (kcal/mol)
[CH2]C(=O)c1ccc(C(N)=O)o1	[CH2-]C(=O)c1ccc(C(N)=O)o1	56.0
CC(=O)c1ccc(C([NH])=O)o1	CC(=O)c1ccc(C([NH-])=O)o1	78.4
[CH2]C(=O)c1ccc(C=O)o1	[CH2-]C(=O)c1ccc(C=O)o1	57.6
[CH2]C(=O)c1ccc(CO)o1	[CH2-]C(=O)c1ccc(CO)o1	50.6
CC(=O)c1ccc(C[O])o1	CC(=O)c1ccc(C[O-])o1	58.4
[CH2]C(=O)c1ccc(Cc2ccccc2)o1	[CH2-]C(=O)c1ccc(Cc2ccccc2)o1	47.3